Proton affinities, computed (isolated molecules, 298.15 K, ±0.5 kcal/mol)

C=CC(CO)OCC=Cc1cccs1

ion formed	atom	proton affinity (kcal/mol)
C=CC(CO)[OH+]CC=Cc1cccs1	O	208.6
C=CC(C[OH2+])OCC=Cc1cccs1	O	206.4

COC(CNC(C)=O)(OC)C(C)C

ion formed	atom	proton affinity (kcal/mol)
COC(CNC(C)=[OH+])(OC)C(C)C	O	222.4

NC(N)C(=O)NCCO

ion formed	atom	proton affinity (kcal/mol)
NC(N)C(=[OH+])NCCO	O	225.3
NC([NH3+])C(=O)NCCO	N	225.1

COC=COC(F)(F)F

ion formed	atom	proton affinity (kcal/mol)
C[OH+]C=COC(F)(F)F	O	181.8
COC=C[OH+]C(F)(F)F	O	171.0

NCCCCCCC(=O)O

ion formed	atom	proton affinity (kcal/mol)
[NH3+]CCCCCCC(=O)O	N	233.8

C#CCC=CNCC=C

ion formed	atom	proton affinity (kcal/mol)
C#CCC=C[NH2+]CC=C	N	218.4

CCC1CCC(NC(=O)Nc2nc[nH]c2NC)OC1

ion formed	atom	proton affinity (kcal/mol)
CCC1CCC(NC(=O)Nc2[nH+]c[nH]c2NC)OC1	N	237.1
CCC1CCC(NC(=[OH+])Nc2nc[nH]c2NC)OC1	O	232.9
CCC1CCC(NC(=O)Nc2nc[nH]c2[NH2+]C)OC1	N	232.9